## Enthalpies of isomers, calculated (isolated molecules, 298.15 K)

### C15H19ClN2O4 (±1.3 kJ/mol)

isomer: enthalpy above the lowest of these (kJ/mol)
C#CCc1occ(NC[C@@]2(N)CCOC[C@@H]2Cl)c1C(=O)CO: 0.0
C#CCc1occ(NC[C@@]2(N)CCOC[C@H]2Cl)c1C(=O)CO: 6.1

### C7H15NO2 (±1.9 kJ/mol)

CCN(C)C(=O)CCCO: 0.0
COCC(=O)NCC(C)C: 9.4
CC(C)(C)/C(CCO)=N/O: 152.1
COC[C@@H](CN)C[C@@H]1CO1: 190.3

### C8H7ClS2 (±2 kJ/mol)

S=C(S)Cc1ccc(Cl)cc1: 0.0
S=C(CS)c1ccc(Cl)cc1: 14.5

### C9H17N3 (±0.9 kJ/mol)

C1CC[C@@]23C[C@@H]2NCN[C@@H]3NC1: 0.0
C1CC[C@@]23C[C@@H]2NCN[C@H]3NC1: 7.2
C1CC[C@@]23C[C@H]2NCN[C@H]3NC1: 192.9

### C12H15NOS (±3 kJ/mol)

CS[C@@H]1CC(=O)N(Cc2ccccc2)C1: 0.0
CNc1ccc(C(=O)[C@@H]2CCSC2)cc1: 39.8
CSCC(=O)Nc1cccc(C2CC2)c1: 70.7
C=C[C@@H](N/C=C\CC(C)=O)c1cccs1: 179.5

### C12H22F3N3O (±1.2 kJ/mol)

CO[C@@H]1CCNC[C@@H]2CCN[C@@H](C(F)(F)F)C[C@H]2N1: 0.0
CO[C@@H]1CCNC[C@H]2CCN[C@@H](C(F)(F)F)C[C@H]2N1: 8.3
CO[C@@H]1CCNC[C@@H]2CCN[C@@H](C(F)(F)F)C[C@@H]2N1: 9.3
CO[C@@H]1CCNC[C@@H]2CCN[C@H](C(F)(F)F)C[C@@H]2N1: 16.4

### C15H16ClN3O3S2 (±1.4 kJ/mol)

C#C[C@@H]1C[C@@H](C(N)=O)[C@@H]2O[C@@H](Cl)C[C@@H](C(C)=O)[C@]12Sc1cnsn1: 0.0
C#C[C@@H]1C[C@@H](C(N)=O)[C@@H]2O[C@@H](Cl)C[C@H](C(C)=O)[C@@]12Sc1cnsn1: 7.8
C#C[C@@H]1C[C@@H](C(N)=O)[C@H]2O[C@@H](Cl)C[C@@H](C(C)=O)[C@@]12Sc1cnsn1: 9.7
C#C[C@@H]1C[C@@H](C(N)=O)[C@H]2O[C@@H](Cl)C[C@@H](C(C)=O)[C@]12Sc1cnsn1: 13.2

### C8H15NO2S (±0.9 kJ/mol)

CS[C@@H]1CCC[C@@H](NC(C)=O)O1: 0.0
CS[C@@H]1CCC[C@H](NC(C)=O)O1: 9.3